Enthalpies of isomers, calculated (isolated molecules, 298.15 K, ±0.3 kcal/mol)

C9H17F2N3O2:

isomer: enthalpy above the lowest of these (kcal/mol)
NC[C@]1(O)C[C@@H]2N(C(F)F)CN[C@@]21CCO: 0.0
NC[C@]1(O)C[C@H]2N(C(F)F)CN[C@]21CCO: 3.0
NC[C@]1(O)C[C@H]2N(C(F)F)CN[C@@]21CCO: 35.9
NC[C@]1(O)C[C@@H]2N(C(F)F)CN[C@]21CCO: 38.5

C8H10FN3O2:

N[C@]1(F)N[C@H]1Oc1ccncc1CO: 0.0
N[C@]1(F)N[C@@H]1Oc1ccncc1CO: 0.2

C17H29FN4O2:

CC[C@H]1CC[C@@H]([N+](=O)[O-])[C@H](CN)[C@](F)(NC)[C@H]1CCn1cccc1: 0.0
CC[C@H]1CC[C@@H]([N+](=O)[O-])[C@H](CN)[C@](F)(NC)[C@@H]1CCn1cccc1: 0.2
CC[C@H]1CC[C@H]([N+](=O)[O-])[C@@H](CN)[C@@](F)(NC)[C@H]1CCn1cccc1: 3.4
CC[C@H]1CC[C@H]([N+](=O)[O-])[C@H](CN)[C@@](F)(NC)[C@@H]1CCn1cccc1: 12.3

C5H13N3O:

CC(C)(C)NC(=O)NN: 0.0
CN(C)CNC(=O)CN: 3.9
CCNC(=O)NN(C)C: 12.1